Conformers (calculated, isolated molecules, atoms numbered as in the SMILES, hydrogens last, ±0.004 eV)

**C=CC/C=C/C=C/C=C/CC(C)=O**

conformer: shape | relative energy (eV)
1: C1-C2-C3-C4 -11°; C2-C3-C4-C5 117°; C4-C5-C6-C7 -179°; C6-C7-C8-C9 -179°; C8-C9-C10-C11 115° | 0.000
2: C1-C2-C3-C4 12°; C2-C3-C4-C5 -117°; C4-C5-C6-C7 -180°; C6-C7-C8-C9 -179°; C8-C9-C10-C11 115° | 0.000
3: C1-C2-C3-C4 117°; C2-C3-C4-C5 115°; C4-C5-C6-C7 180°; C6-C7-C8-C9 179°; C8-C9-C10-C11 128° | 0.002
4: C1-C2-C3-C4 116°; C2-C3-C4-C5 -12°; C4-C5-C6-C7 179°; C6-C7-C8-C9 179°; C8-C9-C10-C11 112° | 0.003
5: C1-C2-C3-C4 117°; C2-C3-C4-C5 -11°; C4-C5-C6-C7 -179°; C6-C7-C8-C9 -179°; C8-C9-C10-C11 -112° | 0.003

**C=CC/C=C/C=C/C=C\CC(C)=O**

1: C1-C2-C3-C4 117°; C2-C3-C4-C5 120°; C4-C5-C6-C7 -179°; C6-C7-C8-C9 179°; C8-C9-C10-C11 -105° | 0.000
2: C1-C2-C3-C4 -116°; C2-C3-C4-C5 -117°; C4-C5-C6-C7 -179°; C6-C7-C8-C9 -178°; C8-C9-C10-C11 -77° | 0.008
3: C1-C2-C3-C4 11°; C2-C3-C4-C5 -117°; C4-C5-C6-C7 180°; C6-C7-C8-C9 179°; C8-C9-C10-C11 75° | 0.014
4: C1-C2-C3-C4 117°; C2-C3-C4-C5 -12°; C4-C5-C6-C7 179°; C6-C7-C8-C9 179°; C8-C9-C10-C11 75° | 0.017

**C=CC/C=C/C=C\C=C/CC(C)=O**

1: C1-C2-C3-C4 118°; C2-C3-C4-C5 116°; C4-C5-C6-C7 179°; C6-C7-C8-C9 -180°; C8-C9-C10-C11 -106° | 0.000
2: C1-C2-C3-C4 -116°; C2-C3-C4-C5 13°; C4-C5-C6-C7 -179°; C6-C7-C8-C9 -178°; C8-C9-C10-C11 103° | 0.002
3: C1-C2-C3-C4 11°; C2-C3-C4-C5 -115°; C4-C5-C6-C7 -179°; C6-C7-C8-C9 -179°; C8-C9-C10-C11 104° | 0.006
4: C1-C2-C3-C4 114°; C2-C3-C4-C5 116°; C4-C5-C6-C7 179°; C6-C7-C8-C9 178°; C8-C9-C10-C11 77° | 0.017
5: C1-C2-C3-C4 -116°; C2-C3-C4-C5 12°; C4-C5-C6-C7 -179°; C6-C7-C8-C9 -179°; C8-C9-C10-C11 -77° | 0.018

**C=CC/C=C/C=C/C=C\N(C)C**

1: C1-C2-C3-C4 117°; C2-C3-C4-C5 120°; C4-C5-C6-C7 -179°; C6-C7-C8-C9 179°; C8-C9-N10-C11 150° | 0.000
2: C1-C2-C3-C4 -11°; C2-C3-C4-C5 113°; C4-C5-C6-C7 178°; C6-C7-C8-C9 -179°; C8-C9-N10-C11 -5° | 0.007
3: C1-C2-C3-C4 117°; C2-C3-C4-C5 -14°; C4-C5-C6-C7 178°; C6-C7-C8-C9 176°; C8-C9-N10-C11 151° | 0.013
4: C1-C2-C3-C4 123°; C2-C3-C4-C5 -118°; C4-C5-C6-C7 -180°; C6-C7-C8-C9 178°; C8-C9-N10-C11 150° | 0.024
5: C1-C2-C3-C4 117°; C2-C3-C4-C5 113°; C4-C5-C6-C7 24°; C6-C7-C8-C9 -178°; C8-C9-N10-C11 -151° | 0.131

**C=CC/C=C/C=C/C=C/NC(C)=O**

1: C1-C2-C3-C4 -116°; C2-C3-C4-C5 -117°; C4-C5-C6-C7 180°; C6-C7-C8-C9 180°; C8-C9-N10-C11 180° | 0.000
2: C1-C2-C3-C4 118°; C2-C3-C4-C5 -11°; C4-C5-C6-C7 -180°; C6-C7-C8-C9 -180°; C8-C9-N10-C11 -179° | 0.013
3: C1-C2-C3-C4 11°; C2-C3-C4-C5 -116°; C4-C5-C6-C7 -180°; C6-C7-C8-C9 -180°; C8-C9-N10-C11 -180° | 0.064
4: C1-C2-C3-C4 -117°; C2-C3-C4-C5 11°; C4-C5-C6-C7 180°; C6-C7-C8-C9 180°; C8-C9-N10-C11 179° | 0.069
5: C1-C2-C3-C4 117°; C2-C3-C4-C5 117°; C4-C5-C6-C7 180°; C6-C7-C8-C9 179°; C8-C9-N10-C11 -1° | 0.085

**C=CC/C=C/C=C/C=C\NC(C)=O**

1: C1-C2-C3-C4 117°; C2-C3-C4-C5 117°; C4-C5-C6-C7 -180°; C6-C7-C8-C9 -179°; C8-C9-N10-C11 -180° | 0.000
2: C1-C2-C3-C4 -10°; C2-C3-C4-C5 116°; C4-C5-C6-C7 180°; C6-C7-C8-C9 -180°; C8-C9-N10-C11 -180° | 0.006
3: C1-C2-C3-C4 -117°; C2-C3-C4-C5 12°; C4-C5-C6-C7 -180°; C6-C7-C8-C9 180°; C8-C9-N10-C11 -179° | 0.007
4: C1-C2-C3-C4 -120°; C2-C3-C4-C5 118°; C4-C5-C6-C7 179°; C6-C7-C8-C9 179°; C8-C9-N10-C11 179° | 0.022
5: C1-C2-C3-C4 119°; C2-C3-C4-C5 -120°; C4-C5-C6-C7 180°; C6-C7-C8-C9 180°; C8-C9-N10-C11 -179° | 0.073